# Conformers of C=CC/N=C/CS (calculated, gas phase, atoms numbered as in the SMILES, hydrogens last, machine-learned potential, ±0.4 kJ/mol)

conformer	shape	relative energy (kJ/mol)
1	C1-C2-C3-N4 -126°; C2-C3-N4-C5 119°; N4-C5-C6-S7 113°; C5-C6-S7-H16 -60°	0.0
2	C1-C2-C3-N4 -128°; C2-C3-N4-C5 122°; N4-C5-C6-S7 -116°; C5-C6-S7-H16 62°	0.3
3	C1-C2-C3-N4 4°; C2-C3-N4-C5 -120°; N4-C5-C6-S7 -117°; C5-C6-S7-H16 61°	0.5
4	C1-C2-C3-N4 4°; C2-C3-N4-C5 -120°; N4-C5-C6-S7 115°; C5-C6-S7-H16 -62°	0.6